Bond dissociation enthalpy by substituent, calculated (isolated molecules, 298.15 K, from a machine-learned potential, ±0.5 kcal/mol)

{"substituent": "isopropyl", "molecule": "CC(C)CC(O)CC(C)(C)C", "product": "CC(C)CC(O)[CH]C(C)(C)C + [H]", "bond_dissociation_enthalpy_kcal_per_mol": 98.4}
{"substituent": "H", "molecule": "CC(O)CC(C)(C)C", "product": "CC(O)[CH]C(C)(C)C + [H]", "bond_dissociation_enthalpy_kcal_per_mol": 98.6}
{"substituent": "phenyl", "molecule": "CC(C)(C)CC(O)Cc1ccccc1", "product": "CC(C)(C)[CH]C(O)Cc1ccccc1 + [H]", "bond_dissociation_enthalpy_kcal_per_mol": 98.8}
{"substituent": "acetamido", "molecule": "CC(=O)NCC(O)CC(C)(C)C", "product": "CC(=O)NCC(O)[CH]C(C)(C)C + [H]", "bond_dissociation_enthalpy_kcal_per_mol": 99.0}
{"substituent": "trifluoromethyl", "molecule": "CC(C)(C)CC(O)CC(F)(F)F", "product": "CC(C)(C)[CH]C(O)CC(F)(F)F + [H]", "bond_dissociation_enthalpy_kcal_per_mol": 99.0}
{"substituent": "ethynyl", "molecule": "C#CCC(O)CC(C)(C)C", "product": "C#CCC(O)[CH]C(C)(C)C + [H]", "bond_dissociation_enthalpy_kcal_per_mol": 99.3}
{"substituent": "chloro", "molecule": "CC(C)(C)CC(O)CCl", "product": "CC(C)(C)[CH]C(O)CCl + [H]", "bond_dissociation_enthalpy_kcal_per_mol": 99.4}
{"substituent": "acetoxy", "molecule": "CC(=O)OCC(O)CC(C)(C)C", "product": "CC(=O)OCC(O)[CH]C(C)(C)C + [H]", "bond_dissociation_enthalpy_kcal_per_mol": 99.4}
{"substituent": "carboxy", "molecule": "CC(C)(C)CC(O)CC(=O)O", "product": "CC(C)(C)[CH]C(O)CC(=O)O + [H]", "bond_dissociation_enthalpy_kcal_per_mol": 99.6}
{"substituent": "aminomethyl", "molecule": "CC(C)(C)CC(O)CCN", "product": "CC(C)(C)[CH]C(O)CCN + [H]", "bond_dissociation_enthalpy_kcal_per_mol": 99.6}
{"substituent": "methoxycarbonyl", "molecule": "COC(=O)CC(O)CC(C)(C)C", "product": "COC(=O)CC(O)[CH]C(C)(C)C + [H]", "bond_dissociation_enthalpy_kcal_per_mol": 100.0}
{"substituent": "vinyl", "molecule": "C=CCC(O)CC(C)(C)C", "product": "C=CCC(O)[CH]C(C)(C)C + [H]", "bond_dissociation_enthalpy_kcal_per_mol": 100.5}

{"substituent": "isopropyl", "molecule": "CC(C)C1CCN(O)CC1", "product": "CC(C)C1[CH]CN(O)CC1 + [H]", "bond_dissociation_enthalpy_kcal_per_mol": 100.0}
{"substituent": "aminomethyl", "molecule": "NCC1CCN(O)CC1", "product": "NCC1[CH]CN(O)CC1 + [H]", "bond_dissociation_enthalpy_kcal_per_mol": 100.0}
{"substituent": "dimethylamino", "molecule": "CN(C)C1CCN(O)CC1", "product": "CN(C)C1[CH]CN(O)CC1 + [H]", "bond_dissociation_enthalpy_kcal_per_mol": 100.0}
{"substituent": "carbamoyl", "molecule": "NC(=O)C1CCN(O)CC1", "product": "NC(=O)C1[CH]CN(O)CC1 + [H]", "bond_dissociation_enthalpy_kcal_per_mol": 100.4}
{"substituent": "methyl", "molecule": "CC1CCN(O)CC1", "product": "CC1[CH]CN(O)CC1 + [H]", "bond_dissociation_enthalpy_kcal_per_mol": 100.4}
{"substituent": "cyclopropyl", "molecule": "ON1CCC(C2CC2)CC1", "product": "ON1C[CH]C(C2CC2)CC1 + [H]", "bond_dissociation_enthalpy_kcal_per_mol": 100.4}
{"substituent": "acetyl", "molecule": "CC(=O)C1CCN(O)CC1", "product": "CC(=O)C1[CH]CN(O)CC1 + [H]", "bond_dissociation_enthalpy_kcal_per_mol": 100.6}
{"substituent": "acetamido", "molecule": "CC(=O)NC1CCN(O)CC1", "product": "CC(=O)NC1[CH]CN(O)CC1 + [H]", "bond_dissociation_enthalpy_kcal_per_mol": 100.6}
{"substituent": "methoxy", "molecule": "COC1CCN(O)CC1", "product": "COC1[CH]CN(O)CC1 + [H]", "bond_dissociation_enthalpy_kcal_per_mol": 100.7}
{"substituent": "amino", "molecule": "NC1CCN(O)CC1", "product": "NC1[CH]CN(O)CC1 + [H]", "bond_dissociation_enthalpy_kcal_per_mol": 100.8}
{"substituent": "trifluoromethyl", "molecule": "ON1CCC(C(F)(F)F)CC1", "product": "ON1C[CH]C(C(F)(F)F)CC1 + [H]", "bond_dissociation_enthalpy_kcal_per_mol": 101.2}
{"substituent": "nitro", "molecule": "O=[N+]([O-])C1CCN(O)CC1", "product": "O=[N+]([O-])C1[CH]CN(O)CC1 + [H]", "bond_dissociation_enthalpy_kcal_per_mol": 101.3}

{"substituent": "vinyl", "molecule": "C=CC(CN)CS(C)(=O)=O", "product": "C=C[CH]CN + [CH2]S(C)(=O)=O", "bond_dissociation_enthalpy_kcal_per_mol": 78.3}
{"substituent": "isopropenyl", "molecule": "C=C(C)C(CN)CS(C)(=O)=O", "product": "C=C(C)[CH]CN + [CH2]S(C)(=O)=O", "bond_dissociation_enthalpy_kcal_per_mol": 80.2}
{"substituent": "methylthio", "molecule": "CSC(CN)CS(C)(=O)=O", "product": "CS[CH]CN + [CH2]S(C)(=O)=O", "bond_dissociation_enthalpy_kcal_per_mol": 85.8}
{"substituent": "hydroxy", "molecule": "CS(=O)(=O)CC(O)CN", "product": "[CH2]S(C)(=O)=O + NC[CH]O", "bond_dissociation_enthalpy_kcal_per_mol": 90.2}
{"substituent": "cyclobutyl", "molecule": "CS(=O)(=O)CC(CN)C1CCC1", "product": "[CH2]S(C)(=O)=O + NC[CH]C1CCC1", "bond_dissociation_enthalpy_kcal_per_mol": 93.0}
{"substituent": "aminomethyl", "molecule": "CS(=O)(=O)CC(CN)CN", "product": "[CH2]S(C)(=O)=O + NC[CH]CN", "bond_dissociation_enthalpy_kcal_per_mol": 93.3}
{"substituent": "methyl", "molecule": "CC(CN)CS(C)(=O)=O", "product": "C[CH]CN + [CH2]S(C)(=O)=O", "bond_dissociation_enthalpy_kcal_per_mol": 93.4}
{"substituent": "H", "molecule": "CS(=O)(=O)CCCN", "product": "[CH2]S(C)(=O)=O + [CH2]CN", "bond_dissociation_enthalpy_kcal_per_mol": 94.2}
{"substituent": "methylsulfonyl", "molecule": "CS(=O)(=O)CC(CN)S(C)(=O)=O", "product": "[CH2]S(C)(=O)=O + CS(=O)(=O)[CH]CN", "bond_dissociation_enthalpy_kcal_per_mol": 94.4}